Calculated positions (Å) and forces (eV/Å, ±0.009), distorted molecules. Atoms in the order of the SMILES, hydrogens last

CC(=O)NCC(=O)Cc1ccc(C#N)cc1:

Energy above the relaxed shape: 1.742 eV

atom	x (Å)	y (Å)	z (Å)	Fx (eV/Å)	Fy (eV/Å)	Fz (eV/Å)
C1	-4.179	-1.863	1.511	-0.511	0.777	0.383
C2	-2.958	-1.982	0.575	-3.199	0.667	4.732
O3	-3.159	-2.402	-0.504	0.757	-1.020	-3.852
N4	-1.836	-1.598	1.159	3.107	-0.421	-3.910
C5	-0.594	-1.656	0.192	-2.775	2.783	6.060
C6	0.537	-1.211	1.073	1.486	-0.258	-6.080
O7	0.459	-0.910	2.178	-0.917	1.064	5.855
C8	1.808	-0.979	0.299	1.485	-0.678	-1.061
C9	1.797	0.429	-0.361	0.237	-2.554	1.253
C10	1.671	0.571	-1.744	0.313	0.426	1.026
C11	1.690	1.830	-2.290	0.312	-1.485	1.982
C12	1.875	2.898	-1.446	-0.584	0.959	-1.951
C13	1.834	4.196	-2.027	0.238	-0.949	0.858
N14	1.812	5.274	-2.404	-0.068	1.765	-0.818
C15	1.981	2.748	-0.120	0.558	1.048	4.670
C16	1.963	1.478	0.503	-0.347	2.086	-2.503
H17	-3.940	-1.666	2.557	0.274	-0.091	0.020
H18	-4.805	-0.988	1.215	0.435	-0.759	-0.116
H19	-4.795	-2.767	1.490	0.211	0.217	-0.292
H20	-1.721	-1.366	2.109	0.110	0.260	0.764
H21	-0.507	-2.580	-0.135	0.610	-4.490	-1.429
H22	-0.801	-1.048	-0.613	-0.141	1.659	-1.677
H23	2.718	-1.127	0.956	-1.111	0.388	-0.615
H24	1.865	-1.760	-0.497	0.072	0.565	0.398
H25	1.669	-0.300	-2.339	-0.290	-0.747	-0.658
H26	1.619	1.929	-3.294	-0.228	0.575	-2.869
H27	2.089	3.664	0.567	-0.153	-1.429	-1.342
H28	2.035	1.406	1.546	0.121	-0.358	1.171

Bond to hydrogen, length, relaxed length, force on H away from its neighbour:
C1–H17 1.091 1.087 0.063
C1–H18 1.116 1.088 -0.808
C1–H19 1.094 1.087 -0.292
N4–H20 0.985 1.006 0.811
C5–H21 0.984 1.095 4.745
C5–H22 1.030 1.095 2.319
C8–H23 1.132 1.088 -1.301
C8–H24 1.117 1.090 -0.675
C10–H25 1.055 1.082 0.989
C11–H26 1.011 1.081 2.920
C15–H27 1.150 1.080 -1.954
C16–H28 1.048 1.081 1.198

C[S@](=O)[C@H]1O[C@H]1C#N:

Energy above the relaxed shape: 0.387 eV

atom	x (Å)	y (Å)	z (Å)	Fx (eV/Å)	Fy (eV/Å)	Fz (eV/Å)
C1	0.888	-1.062	-1.112	0.029	0.342	1.271
S2	0.144	0.592	-1.275	1.320	0.121	-0.496
O3	1.198	1.443	-1.926	-0.966	-0.634	0.567
C4	0.278	0.899	0.486	-2.075	0.283	-0.536
O5	-0.755	1.798	0.969	0.366	1.633	-0.791
C6	-0.800	0.521	1.394	-1.425	-2.969	-0.314
C7	-1.919	-0.391	0.861	5.035	4.297	2.492
N8	-2.750	-1.028	0.471	-3.740	-3.019	-1.772
H9	1.855	-0.953	-0.581	-0.540	-0.028	-0.278
H10	1.075	-1.398	-2.103	0.021	-0.386	-0.776
H11	0.205	-1.729	-0.555	0.311	0.292	-0.410
H12	1.239	1.081	0.832	1.658	0.351	0.596
H13	-0.582	0.365	2.430	0.008	-0.282	0.447

Bond to hydrogen, length, relaxed length, force on H away from its neighbour:
C1–H9 1.109 1.088 -0.607
C1–H10 1.063 1.086 0.849
C1–H11 1.105 1.089 -0.575
C4–H12 1.037 1.086 1.796
C6–H13 1.070 1.082 0.475

C=C(C)C[C@H](Br)CC:

Energy above the relaxed shape: 0.575 eV

atom	x (Å)	y (Å)	z (Å)	Fx (eV/Å)	Fy (eV/Å)	Fz (eV/Å)
C1	-2.346	-0.648	0.830	-0.041	0.186	0.096
C2	-1.055	-0.980	0.776	-0.725	-1.110	-0.579
C3	-0.688	-2.336	0.114	7.757	5.203	2.730
C4	0.006	-0.090	1.371	0.126	-0.325	-0.161
C5	1.011	0.406	0.337	0.019	-0.028	-0.028
Br6	2.422	1.383	1.292	-0.008	0.004	0.000
C7	0.395	1.291	-0.729	-0.010	0.006	0.001
C8	1.355	1.699	-1.834	-0.002	-0.018	-0.008
H9	-3.110	-1.301	0.427	0.001	0.032	0.012
H10	-2.668	0.277	1.286	-0.050	0.040	0.007
H11	0.016	-2.836	0.856	-1.103	0.070	-0.856
H12	0.038	-2.074	-0.722	-1.106	-0.595	0.539
H13	-1.430	-2.875	-0.162	-4.831	-3.438	-1.762
H14	0.547	-0.640	2.143	0.017	0.003	0.009
H15	-0.459	0.774	1.849	-0.050	-0.050	-0.022
H16	1.546	-0.426	-0.118	-0.006	0.004	0.006
H17	-0.033	2.171	-0.245	0.000	0.005	-0.001
H18	-0.442	0.731	-1.155	0.004	-0.001	0.008
H19	0.841	2.291	-2.589	0.003	-0.003	0.004
H20	2.179	2.290	-1.440	0.006	0.011	0.001
H21	1.775	0.821	-2.325	0.000	0.001	0.003

Bond to hydrogen, length, relaxed length, force on H away from its neighbour:
C1–H9 1.083 1.083 -0.024
C1–H10 1.080 1.080 0.052
C3–H11 1.138 1.091 -1.271
C3–H12 1.138 1.091 -1.239
C3–H13 0.958 1.088 6.185
C4–H14 1.091 1.091 0.013
C4–H15 1.091 1.091 -0.028
C5–H16 1.089 1.089 -0.009
C7–H17 1.092 1.092 0.004
C7–H18 1.093 1.093 -0.006
C8–H19 1.088 1.088 -0.006
C8–H20 1.088 1.088 0.011
C8–H21 1.090 1.090 -0.002

COc1ccc([C@H]2CCC=C[C@@H]2C#N)cc1:

Energy above the relaxed shape: 0.496 eV

atom	x (Å)	y (Å)	z (Å)	Fx (eV/Å)	Fy (eV/Å)	Fz (eV/Å)
C1	-4.908	1.532	0.822	-0.970	-1.184	0.815
O2	-3.698	2.174	0.868	1.331	0.463	0.021
C3	-2.595	1.436	0.548	-0.448	-0.207	-0.054
C4	-1.388	2.098	0.610	1.467	-0.791	-0.439
C5	-0.186	1.430	0.281	-1.125	0.937	0.062
C6	-0.234	0.100	-0.111	2.188	-1.008	-0.011
C7	1.098	-0.689	-0.406	-2.576	0.875	-1.445
C8	1.887	0.047	-1.462	2.013	0.817	-0.486
C9	3.101	-0.807	-1.923	-1.285	-0.715	2.311
C10	3.825	-1.392	-0.715	-1.519	-0.189	0.771
C11	3.272	-1.468	0.523	0.204	0.558	-0.801
C12	1.891	-0.887	0.834	0.945	-1.306	0.673
C13	1.167	-1.774	1.768	-0.069	-0.440	-0.038
N14	0.600	-2.530	2.441	0.215	0.361	-0.179
C15	-1.430	-0.562	-0.146	-0.987	0.614	0.092
C16	-2.621	0.104	0.160	-1.215	-1.275	0.095
H17	-5.136	1.139	-0.149	-0.145	-0.086	-0.750
H18	-5.656	2.235	1.125	-0.370	0.464	0.003
H19	-4.971	0.684	1.524	0.188	0.204	-0.088
H20	-1.390	3.116	0.895	0.077	0.841	0.226
H21	0.740	2.001	0.263	-0.136	-0.208	0.169
H22	0.824	-1.675	-0.860	0.111	0.570	0.581
H23	1.306	0.320	-2.351	-0.194	-0.167	0.400
H24	2.328	1.006	-1.071	-0.615	-0.755	-0.126
H25	3.779	-0.260	-2.484	1.186	1.169	-1.155
H26	2.733	-1.610	-2.534	-0.079	-0.542	-0.411
H27	4.755	-1.891	-0.873	0.626	-0.021	-0.097
H28	3.820	-1.864	1.371	0.014	-0.138	-0.196
H29	2.023	0.029	1.371	0.057	0.871	0.209
H30	-1.470	-1.587	-0.435	-0.005	-0.603	-0.086
H31	-3.572	-0.499	0.153	1.120	0.891	-0.066

Bond to hydrogen, length, relaxed length, force on H away from its neighbour:
C1–H17 1.072 1.091 0.742
C1–H18 1.070 1.084 0.564
C1–H19 1.103 1.091 -0.224
C4–H20 1.057 1.081 0.871
C5–H21 1.088 1.083 -0.228
C7–H22 1.120 1.094 -0.765
C8–H23 1.097 1.090 -0.263
C8–H24 1.126 1.093 -0.928
C9–H25 1.036 1.091 2.019
C9–H26 1.074 1.094 0.666
C10–H27 1.067 1.082 0.570
C11–H28 1.085 1.082 -0.096
C12–H29 1.070 1.095 0.858
C15–H30 1.066 1.082 0.603
C16–H31 1.126 1.079 -1.423

C[C@H](CCF)OC(=O)CF:

Energy above the relaxed shape: 0.449 eV

atom	x (Å)	y (Å)	z (Å)	Fx (eV/Å)	Fy (eV/Å)	Fz (eV/Å)
C1	-1.089	-1.008	-1.491	3.020	-0.707	-1.032
C2	-0.136	-0.795	-0.294	-1.688	1.518	-1.804
C3	-0.737	-1.299	0.945	0.908	-0.721	2.216
C4	0.221	-1.116	2.174	-1.672	0.298	-1.199
F5	1.400	-1.769	1.967	0.400	-0.305	-0.092
O6	-0.051	0.665	-0.110	-0.305	-0.167	0.601
C7	0.794	1.324	-0.857	2.354	-2.042	-2.194
O8	1.509	0.794	-1.741	-1.679	1.541	2.011
C9	0.918	2.779	-0.536	-1.028	0.803	-2.675
F10	0.088	3.188	0.440	-0.293	0.197	0.998
H11	-1.168	-2.073	-1.711	-0.164	-0.023	0.146
H12	-0.619	-0.559	-2.390	-0.270	-0.206	0.508
H13	-2.027	-0.582	-1.374	-1.719	0.738	0.606
H14	0.847	-1.143	-0.517	0.605	-0.382	-0.004
H15	-0.895	-2.374	0.843	-0.162	0.008	-0.078
H16	-1.700	-0.818	1.158	0.266	-0.062	-0.082
H17	0.406	-0.070	2.316	0.348	0.558	0.038
H18	-0.266	-1.485	3.054	-0.070	-0.441	0.533
H19	1.945	3.014	-0.345	0.539	0.120	0.379
H20	0.604	3.336	-1.487	0.608	-0.728	1.125

Bond to hydrogen, length, relaxed length, force on H away from its neighbour:
C1–H11 1.090 1.090 0.005
C1–H12 1.109 1.086 -0.609
C1–H13 1.037 1.090 1.927
C2–H14 1.066 1.089 0.683
C3–H15 1.091 1.092 0.023
C3–H16 1.097 1.092 -0.277
C4–H17 1.072 1.088 0.610
C4–H18 1.071 1.087 0.622
C9–H19 1.071 1.089 0.611
C9–H20 1.146 1.089 -1.454

CCc1cccc(C)c1:

Energy above the relaxed shape: 9.532 eV

atom	x (Å)	y (Å)	z (Å)	Fx (eV/Å)	Fy (eV/Å)	Fz (eV/Å)
C1	-0.787	-2.838	0.083	1.146	-10.868	-18.906
C2	-0.966	-1.689	-0.867	-17.695	-18.280	-4.514
C3	-0.281	-0.770	-0.684	15.790	24.167	4.087
C4	0.891	-0.367	-1.408	-0.563	4.269	6.442
C5	1.817	0.783	-0.946	-0.922	-2.526	-4.289
C6	1.388	1.800	-0.132	1.763	-1.346	1.072
C7	0.279	1.502	0.716	0.919	-4.799	-7.366
C8	-0.134	2.479	1.536	-3.591	4.935	7.241
C9	-0.565	0.400	0.281	0.747	-0.710	0.977
H10	0.385	-3.244	-0.320	-3.010	0.774	1.608
H11	-1.492	-3.887	-0.327	1.805	3.477	2.151
H12	-0.668	-2.519	0.859	1.436	5.171	16.175
H13	-1.087	-2.103	-1.892	0.803	0.210	0.308
H14	-2.085	-1.486	-0.683	1.016	0.374	-0.131
H15	1.282	-0.946	-2.077	2.123	-3.409	-4.071
H16	2.756	0.817	-1.648	-1.774	0.352	1.685
H17	2.105	2.634	0.041	-0.969	-0.482	0.058
H18	-1.302	2.680	1.461	2.299	-0.341	0.361
H19	0.389	3.505	1.401	-0.794	-1.877	0.382
H20	0.049	2.077	2.734	-0.536	1.514	-2.942
H21	-1.502	0.427	0.852	0.007	-0.606	-0.330

Bond to hydrogen, length, relaxed length, force on H away from its neighbour:
C1–H10 1.304 1.090 -3.443
C1–H11 1.329 1.089 -4.366
C1–H12 0.847 1.089 16.960
C2–H13 1.112 1.091 -0.449
C2–H14 1.152 1.091 -0.942
C4–H15 0.967 1.084 5.714
C5–H16 1.173 1.081 -2.419
C6–H17 1.113 1.082 -0.976
C8–H18 1.188 1.089 -2.342
C8–H19 1.159 1.089 -2.064
C8–H20 1.277 1.090 -3.314
C9–H21 1.098 1.084 -0.193

Cc1ccc(C[C@H](Br)Oc2ccccc2)cc1:

Energy above the relaxed shape: 0.754 eV

atom	x (Å)	y (Å)	z (Å)	Fx (eV/Å)	Fy (eV/Å)	Fz (eV/Å)
C1	1.897	4.094	1.645	-0.950	-3.019	0.124
C2	1.775	2.852	0.689	1.727	1.813	2.422
C3	2.713	1.844	0.750	2.296	-0.413	1.646
C4	2.656	0.714	-0.045	-0.870	0.085	-0.821
C5	1.615	0.579	-0.973	-1.187	1.606	0.025
C6	1.467	-0.629	-1.854	2.653	-0.034	0.525
C7	0.601	-1.649	-1.238	-0.769	-0.303	0.037
Br8	0.727	-3.345	-2.247	0.093	-0.162	-0.055
O9	-0.682	-1.161	-1.301	-1.310	-0.660	1.193
C10	-1.648	-1.713	-0.418	0.517	0.815	-0.801
C11	-2.856	-1.004	-0.396	0.315	-0.355	-0.010
C12	-3.899	-1.421	0.400	0.917	-1.409	0.818
C13	-3.705	-2.567	1.194	-2.229	0.589	0.772
C14	-2.515	-3.213	1.140	0.456	-3.300	2.624
C15	-1.456	-2.836	0.378	0.031	1.578	-1.514
C16	0.653	1.648	-1.060	1.200	-1.098	0.607
C17	0.777	2.757	-0.201	-2.839	-0.166	-2.314
H18	1.102	4.010	2.401	0.321	-0.047	-0.053
H19	2.850	4.113	2.147	0.271	0.160	-0.037
H20	1.675	4.956	1.111	0.013	1.724	-0.987
H21	3.585	1.923	1.491	-1.415	-0.017	-1.149
H22	3.410	-0.047	-0.016	0.325	-0.220	0.228
H23	2.477	-1.087	-1.975	-0.603	0.281	0.020
H24	1.149	-0.358	-2.827	-0.609	0.147	-0.922
H25	0.917	-1.901	-0.230	-0.059	-0.072	0.096
H26	-2.957	-0.144	-1.009	0.037	0.603	-0.463
H27	-4.818	-0.918	0.491	-0.845	0.749	-0.245
H28	-4.513	-2.930	1.901	1.102	0.527	-1.101
H29	-2.356	-4.133	1.809	-0.369	1.441	-1.086
H30	-0.569	-3.395	0.324	0.927	-0.631	0.096
H31	-0.173	1.535	-1.760	0.183	0.222	0.188
H32	-0.007	3.537	-0.280	0.667	-0.436	0.136

Bond to hydrogen, length, relaxed length, force on H away from its neighbour:
C1–H18 1.100 1.091 -0.265
C1–H19 1.077 1.087 0.225
C1–H20 1.038 1.088 1.937
C3–H21 1.147 1.083 -1.819
C4–H22 1.072 1.083 0.391
C6–H23 1.116 1.089 -0.663
C6–H24 1.059 1.090 1.068
C7–H25 1.086 1.088 0.089
C11–H26 1.061 1.080 0.753
C12–H27 1.052 1.081 1.076
C13–H28 1.133 1.081 -1.641
C14–H29 1.149 1.081 -1.838
C15–H30 1.050 1.079 1.114
C16–H31 1.089 1.081 -0.283
C17–H32 1.109 1.082 -0.788